Distorted molecules: computed positions (Å) and forces (eV/Å, ±0.009); atoms in the order of the SMILES, hydrogens last

# C/N=C(\CCC(=O)O)[Si](C)(C)C

Energy above the relaxed shape: 6.633 eV

29
positions, forces
C 2.558 -0.212 -1.480 1.064 0.807 2.145
N 1.521 -0.960 -0.542 0.276 6.332 -1.210
C 0.729 0.014 -0.050 -0.885 -3.320 2.037
C 0.667 1.587 -0.091 3.010 -2.397 -0.051
C 0.288 2.076 -1.407 -3.307 -0.220 -1.666
C -1.191 1.864 -1.682 -0.140 -4.739 3.964
O -1.897 1.224 -0.907 0.116 1.368 0.907
O -1.602 1.890 -2.879 29.680 8.922 -1.688
Si -0.411 -1.038 1.148 -1.466 0.729 -1.496
C -1.221 0.092 2.298 -6.843 -0.589 -0.369
C 0.506 -2.219 2.140 6.508 3.097 -2.668
C -1.702 -1.992 0.086 1.532 2.248 -0.012
H 2.893 0.949 -1.291 -1.486 -2.628 0.002
H 3.494 -0.725 -1.278 0.045 -0.311 -0.743
H 2.184 -0.271 -2.471 0.071 -0.325 -0.955
H 1.696 1.896 0.106 0.213 0.082 -0.137
H 0.148 2.024 0.723 -1.140 -0.117 0.514
H 0.294 3.087 -1.549 1.252 3.058 -0.070
H 0.661 1.636 -2.306 1.169 -0.461 -0.179
H -2.302 1.731 -2.943 -29.922 -7.072 -2.512
H -0.740 0.735 2.867 3.352 2.590 2.865
H -1.946 0.905 1.837 1.061 -1.893 0.111
H -1.973 -0.418 3.103 1.731 0.696 -1.927
H -0.009 -2.731 2.785 -3.046 -3.577 2.930
H 1.206 -2.728 1.391 -1.141 -0.142 1.334
H 1.254 -1.674 2.842 -1.008 -0.452 -1.221
H -2.341 -2.642 0.581 -1.049 -1.154 1.325
H -1.074 -2.584 -0.555 -0.034 -0.119 -0.876
H -2.323 -1.230 -0.406 0.385 -0.412 -0.351

# CS(=O)(=O)C/C(O)=C\C=O

Energy above the relaxed shape: 9.859 eV

18
positions, forces
C 0.655 -1.480 -1.344 0.397 1.854 1.100
S 0.078 0.108 -2.032 -8.378 -10.503 9.995
O 1.181 0.778 -2.027 12.705 10.106 -2.743
O -0.906 -0.277 -2.874 -4.195 -0.027 -6.001
C -0.831 0.800 -0.353 2.622 -2.060 -2.691
C 0.370 1.007 0.491 -2.034 -0.826 9.034
O 1.317 2.055 0.474 -1.962 -3.231 -6.096
C 0.158 0.417 1.932 1.708 3.330 -10.552
C -0.900 -0.443 2.194 23.471 23.175 20.581
O -1.501 -1.114 1.793 -23.912 -25.404 -17.489
H -0.210 -1.724 -0.793 -1.568 -2.039 -0.537
H 1.209 -2.066 -2.078 -0.679 -0.323 0.338
H 1.202 -1.274 -0.405 0.955 0.332 -0.977
H -1.064 1.644 -0.896 -1.454 2.288 -0.467
H -1.635 0.075 -0.058 1.056 1.061 -0.145
H 1.376 1.846 -0.626 1.121 2.030 3.438
H 0.905 0.810 2.499 1.410 0.361 2.548
H -0.733 -0.382 3.366 -1.262 -0.126 0.663